## Calculated reaction enthalpies from bond strengths (isolated molecules, 298.15 K, bond dissociation enthalpies in kJ/mol, machine-learned potential, ±2 kJ/mol)

CN(C)N1CCOC(C2CC2)C1 + [H][H] → C1CC1 + CN(C)N1CCOCC1; broken C-C in CN(C)N1CCOC(C2CC2)C1 412, H-H in [H][H] 435; formed C-H in C1CC1 455, C-H in CN(C)N1CCOCC1 407; ΔH 847 - 862 = -15 kJ/mol

CC(CN)c1ccc(Cl)cc1 + [H][H] → Cl + CC(CN)c1ccccc1; broken Cl-C in CC(CN)c1ccc(Cl)cc1 407, H-H in [H][H] 435; formed Cl-H in Cl 431, C-H in CC(CN)c1ccccc1 472; ΔH 842 - 903 = -61 kJ/mol

COC(=O)c1cccc2cc(N)[nH]c12 + N → CN + Nc1cc2cccc(C(=O)O)c2[nH]1; broken C-O in COC(=O)c1cccc2cc(N)[nH]c12 372, N-H in N 449; formed C-N in CN 352, O-H in Nc1cc2cccc(C(=O)O)c2[nH]1 465; ΔH 821 - 817 = 4 kJ/mol

COCC(=O)C1CC1 + [H][H] → C + O=C(CO)C1CC1; broken C-O in COCC(=O)C1CC1 347, H-H in [H][H] 435; formed C-H in C 438, O-H in O=C(CO)C1CC1 454; ΔH 782 - 892 = -110 kJ/mol

N#Cc1csc(C#N)n1 + OO → N#Cc1csc(O)n1 + N#CO; broken C-C in N#Cc1csc(C#N)n1 529, O-O in OO 210; formed C-O in N#Cc1csc(O)n1 479, C-O in N#CO 492; ΔH 739 - 971 = -232 kJ/mol